Electron affinities of radicals, computed (gas phase, 298.15 K, ±1.7 kJ/mol):

radical: anion | electron affinity (kJ/mol)
CC(C)(C)[O]: CC(C)(C)[O-] | 185